Geometry (computed, isolated molecules, Å, at the energy minimum):

c1ccc(CCCN2CCCC2)cc1, C13H19N:

33
c1ccc(CCCN2CCCC2)cc1
H -2.4984 -3.6187 -0.6422
H 4.2240 2.9202 -0.9342
H 2.0778 3.3541 0.1994
H 4.9997 0.5934 -1.2760
H -2.0541 -1.5971 -1.8120
C 2.4103 2.3342 0.0491
H -1.8709 0.8159 -1.4976
H -3.3695 -0.3267 -0.0309
C 3.6209 2.0914 -0.5900
C -2.7315 -2.1447 0.9832
N -1.2811 -0.6404 -0.0928
C 1.6172 1.2814 0.5069
C -1.3577 -1.7932 -0.9791
H -2.5230 -0.0168 1.4961
H -2.3457 -2.3438 1.9806
C -0.8246 1.7828 0.1193
H 3.6103 -1.2912 -0.4717
C -1.9033 -2.9015 -0.0811
C 2.0659 -0.0249 0.3097
C -1.0361 0.5964 -0.8099
H -3.7817 -2.4287 0.9729
H 0.3603 2.4317 1.7907
C 4.0581 0.7848 -0.7814
H 1.4478 -0.8453 0.6512
H -0.5775 2.6534 -0.4925
C 3.2770 -0.2727 -0.3281
H -0.3783 -2.0128 -1.4033
H -0.1428 0.4527 -1.4208
H -1.0845 -3.4424 0.3886
C 0.2846 1.5513 1.1503
C -2.5494 -0.6684 0.6238
H -1.7546 2.0195 0.6404
H 0.0112 0.7060 1.7817

Rotational constants (GHz): 1.421, 0.377, 0.329

CC(=O)C(O)(O)CCO, C5H10O4:

19
CC(=O)C(O)(O)CCO
H 1.1150 2.8669 0.0798
H 0.0091 -2.0762 -0.9741
H -1.9021 -1.3889 0.4707
C -1.6784 -0.8708 -0.4630
H -2.2792 -1.3105 -1.2618
H 0.0402 -0.4663 -1.6863
H 2.5523 -1.0031 0.6882
O -1.9561 0.5231 -0.3428
C 0.8700 1.9073 -0.3648
H 1.6682 1.5728 -1.0233
C 0.7030 -0.5991 0.3489
O 2.0284 -0.8382 -0.1008
H -2.8160 0.6311 0.0646
O 0.4357 -1.3381 1.4929
H 0.3631 -0.6836 2.2072
H -0.0449 1.9991 -0.9479
C -0.2124 -1.0256 -0.7856
C 0.6343 0.9017 0.7164
O 0.4700 1.1983 1.8818

Rotational constants (GHz): 1.888, 1.537, 1.251

CC(C)[C@]1(S)C[C@]1(O)NO, C6H13NO2S:

23
CC(C)[C@]1(S)C[C@]1(O)NO
H -0.0049 2.9406 0.1242
N 0.5299 -2.0237 0.3354
H 1.2882 0.2846 0.9002
C 0.7370 0.9070 0.1934
H 1.7017 0.0121 -1.5367
H -1.0897 0.7892 -2.2677
H -0.6862 -0.4496 2.1025
H 2.5317 1.4267 -0.8886
C 1.5518 0.9959 -1.0908
H 0.9391 -2.3032 -0.5520
C -0.5850 0.1919 -0.0246
H 1.0578 1.6351 -1.8244
C 0.5271 2.2831 0.8115
S -1.7718 0.9574 -1.1266
H -0.4993 -3.6452 0.4997
C -1.2372 -0.4878 1.1741
C -0.6695 -1.3164 0.0711
O 0.2136 -3.2424 1.0130
H -0.0521 2.2159 1.7325
O -1.5191 -2.0412 -0.7710
H 1.4871 2.7417 1.0460
H -2.1361 -1.4178 -1.1753
H -2.3139 -0.4537 1.2543

Rotational constants (GHz): 1.549, 0.882, 0.711